## Calculated bonds broken and formed (isolated molecules, 298.15 K, bond dissociation enthalpies in kJ/mol, machine-learned potential, ±2 kJ/mol)

CC(C)(C)CCc1cccc(Cl)c1 + hydrogen ([H][H]) -> CC(C)(C)CCc1ccccc1 + hydrogen chloride (Cl): ΔH -60 kJ/mol
  broken: C-Cl in CC(C)(C)CCc1cccc(Cl)c1 406, H-H in hydrogen ([H][H]) 435
  formed: C-H in CC(C)(C)CCc1ccccc1 470, Cl-H in hydrogen chloride (Cl) 431